**Isomers (computed, gas phase, 298.15 K, ±1.2 kJ/mol)**

C3H4ClNO

| isomer | ΔH relative to the lowest isomer listed (kJ/mol) |
| --- | --- |
| N#CC[C@@H](O)Cl | 0.0 |
| O/C=C\C=N\Cl | 122.0 |

C6H8BNO4

| isomer | ΔH relative to the lowest isomer listed (kJ/mol) |
| --- | --- |
| Cc1cc(C(=O)NB(O)O)co1 | 0.0 |
| O=C(O)Cc1ccc(B(O)O)[nH]1 | 39.0 |
| COC(=O)c1ccc(B(O)O)[nH]1 | 71.5 |
| CC(=O)Oc1ccc(B(O)O)[nH]1 | 87.9 |
| OCOc1cccc(B(O)O)n1 | 119.8 |
| OB(O)[C@@H]1CCc2ocnc2O1 | 183.4 |
| CC(=O)Cc1cc(B(O)O)no1 | 229.9 |
| CC(=O)Cc1cc(B(O)O)on1 | 230.9 |
| OB(O)c1noc2c1CCCO2 | 254.4 |

C13H23N2OP

| isomer | ΔH relative to the lowest isomer listed (kJ/mol) |
| --- | --- |
| C#C[C@@H]1N[C@@H]2CC[C@H](P(C)C)N(CC)[C@H]2CO1 | 0.0 |
| C#C[C@@H]1N[C@H]2CC[C@@H](P(C)C)N(CC)[C@@H]2CO1 | 0.4 |
| C#C[C@@H]1N[C@@H]2CC[C@@H](P(C)C)N(CC)[C@@H]2CO1 | 9.8 |
| C#C[C@@H]1N[C@@H]2CC[C@H](P(C)C)N(CC)[C@@H]2CO1 | 15.4 |